Computed isomers (gas phase, 298.15 K, ±0.011 eV)

**C7H13NO2**

| isomer | relative enthalpy (eV) |
| --- | --- |
| O[C@]12CCO[C@H]1CCNC2 | 0.000 |
| O[C@]12CCO[C@@H]1CCNC2 | 0.052 |

**C7H9NO4**

| isomer | relative enthalpy (eV) |
| --- | --- |
| O=C(/C=C/[C@H](O)[N+](=O)[O-])C1CC1 | 0.000 |
| O=C(/C=C\[C@H](O)[N+](=O)[O-])C1CC1 | 0.018 |

**C7H12F3N3O5**

| isomer | relative enthalpy (eV) |
| --- | --- |
| O=[N+]([O-])[C@H]1N[C@H](O)C[C@H](NO)C[C@H]1OC(F)(F)F | 0.000 |
| O=[N+]([O-])[C@H]1N[C@H](O)C[C@@H](NO)C[C@@H]1OC(F)(F)F | 0.004 |
| O=[N+]([O-])[C@H]1N[C@@H](O)C[C@H](NO)C[C@H]1OC(F)(F)F | 0.022 |
| O=[N+]([O-])[C@H]1N[C@H](O)C[C@@H](NO)C[C@H]1OC(F)(F)F | 0.024 |

**C13H13ClO**

| isomer | relative enthalpy (eV) |
| --- | --- |
| COc1ccc(/C=C/C=C/C=C\Cl)cc1 | 0.000 |
| COc1ccc(/C=C/C=C/C=C/Cl)cc1 | 0.024 |
| COc1ccc(/C=C/C=C\C=C/Cl)cc1 | 0.068 |
| COc1ccc(/C=C/C=C\C=C\Cl)cc1 | 0.084 |

**C14H21NO**

| isomer | relative enthalpy (eV) |
| --- | --- |
| N[C@H]1C[C@@H](Cc2ccccc2)CC[C@H]1CO | 0.000 |
| N[C@H]1C[C@@H](Cc2ccccc2)CC[C@@H]1CO | 0.015 |
| N[C@H]1C[C@H](Cc2ccccc2)CC[C@H]1CO | 0.081 |
| N[C@H]1C[C@H](Cc2ccccc2)CC[C@@H]1CO | 0.083 |

**C14H13NO2**

| isomer | relative enthalpy (eV) |
| --- | --- |
| O/C(=C\Oc1ccccc1)Cc1ccncc1 | 0.000 |
| O/C(=C/Oc1ccccc1)Cc1ccncc1 | 0.141 |

**C10H13N3O3**

| isomer | relative enthalpy (eV) |
| --- | --- |
| O=C(c1ncn[nH]1)[C@]12CCC[C@H]1OCOC2 | 0.000 |
| O=C(c1ncn[nH]1)[C@]12CCC[C@@H]1OCOC2 | 0.250 |

**C12H11NS**

| isomer | relative enthalpy (eV) |
| --- | --- |
| C(=C\c1ccncc1)/Cc1cccs1 | 0.000 |
| C(=C/c1ccncc1)/Cc1cccs1 | 0.067 |